Computed isomers (isolated molecules, 298.15 K):

**C18H27N3O3 (±0.3 kcal/mol)**

{"isomer": "CCO[C@@H](CC[C@H]1CNC[C@]1(OC)OCC)c1ncccc1C#N", "delta_h_relative_to_the_lowest_isomer_listed_kcal_per_mol": 2.3}
{"isomer": "CCO[C@@H](CC[C@H]1CNC[C@@]1(OC)OCC)c1ncccc1C#N", "delta_h_relative_to_the_lowest_isomer_listed_kcal_per_mol": 1.4}
{"isomer": "CCO[C@@H](CC[C@@H]1CNC[C@]1(OC)OCC)c1ncccc1C#N", "delta_h_relative_to_the_lowest_isomer_listed_kcal_per_mol": 0.7}
{"isomer": "CCO[C@@H](CC[C@@H]1CNC[C@@]1(OC)OCC)c1ncccc1C#N", "delta_h_relative_to_the_lowest_isomer_listed_kcal_per_mol": 0.0}

**C8H6F3N (±0.5 kcal/mol)**

{"isomer": "N#C[C@H]1C=C[C@H](C(F)(F)F)C=C1", "delta_h_relative_to_the_lowest_isomer_listed_kcal_per_mol": 18.7}
{"isomer": "C=Cc1ncccc1C(F)(F)F", "delta_h_relative_to_the_lowest_isomer_listed_kcal_per_mol": 8.8}
{"isomer": "N=Cc1ccc(C(F)(F)F)cc1", "delta_h_relative_to_the_lowest_isomer_listed_kcal_per_mol": 0.0}

**C10H18O (±0.2 kcal/mol)**

{"isomer": "CC[C@@H]1CCCC[C@@H]1C(C)=O", "delta_h_relative_to_the_lowest_isomer_listed_kcal_per_mol": 1.6}
{"isomer": "CC[C@@H]1CCCC[C@H]1C(C)=O", "delta_h_relative_to_the_lowest_isomer_listed_kcal_per_mol": 0.0}